Tautomers, computed (isolated molecules, 298.15 K, ±0.02 eV)

tautomer A	tautomer B	ΔH (A to B) (eV)	ΔG (A to B) (eV)
CC(=O)NCOCc1ccccc1	C=C(O)NCOCc1ccccc1	1.175	1.172
CC(=O)NCOCc1ccccc1	CC(O)=NCOCc1ccccc1	0.578	0.584
CC(=O)OCOCBr	C=C(O)OCOCBr	1.192	1.210